## Vibrations, computed (gas phase, harmonic)

### O=C/C=C\C=C\c1ccc(F)cc1, C11H9FO

Frequencies (harmonic, cm-1): 28, 63, 64, 113, 148, 179, 210, 288, 327, 353, 413, 417, 446, 493, 528, 553, 645, 716, 758, 786, 827, 839, 846, 872, 898, 953, 960, 978, 988, 1020, 1032, 1033, 1113, 1130, 1179, 1223, 1254, 1273, 1290, 1324, 1327, 1348, 1428, 1443, 1465, 1550, 1618, 1635, 1654, 1665, 1738, 2942, 3137, 3143, 3181, 3183, 3197, 3218, 3218, 3224
Zero-point energy: 105.6 kcal/mol
Entropy at 298.15 K (vibrations below 60 cm^-1 counted as 60): 452.4 J/(mol K)
Rotational constants (GHz): 2.400, 0.295, 0.263

### C=Cc1cc(-c2ccccc2)ccc1C(=O)O, C15H12O2

Frequencies (harmonic, cm-1): 30, 47, 55, 84, 103, 135, 177, 230, 243, 281, 307, 380, 387, 412, 440, 443, 508, 540, 569, 597, 616, 627, 638, 693, 710, 716, 738, 753, 775, 810, 860, 866, 889, 923, 938, 942, 991, 992, 1007, 1009, 1016, 1038, 1057, 1074, 1096, 1102, 1162, 1174, 1201, 1212, 1216, 1287, 1301, 1319, 1333, 1338, 1357, 1382, 1428, 1454, 1484, 1520, 1544, 1599, 1629, 1648, 1655, 1674, 1790, 3149, 3179, 3182, 3190, 3192, 3194, 3200, 3210, 3213, 3227, 3244, 3780
Zero-point energy: 143.7 kcal/mol
Entropy at 298.15 K (vibrations below 60 cm^-1 counted as 60): 500.1 J/(mol K)
Rotational constants (GHz): 1.096, 0.241, 0.205

### c1cc(CCC[C@@H]2CCCN2)ncn1, C11H17N3

Frequencies (harmonic, cm-1): 27, 29, 38, 58, 105, 141, 172, 218, 231, 340, 360, 371, 397, 482, 518, 590, 610, 643, 684, 745, 779, 788, 826, 844, 873, 894, 910, 932, 937, 983, 989, 1005, 1014, 1021, 1032, 1076, 1082, 1097, 1108, 1127, 1150, 1173, 1187, 1216, 1232, 1239, 1247, 1257, 1266, 1292, 1314, 1322, 1332, 1340, 1344, 1382, 1385, 1401, 1413, 1422, 1450, 1478, 1486, 1492, 1497, 1510, 1511, 1528, 1602, 1631, 2922, 2962, 3016, 3038, 3045, 3058, 3059, 3075, 3088, 3095, 3098, 3105, 3127, 3175, 3187, 3205, 3531
Zero-point energy: 171.5 kcal/mol
Entropy at 298.15 K (vibrations below 60 cm^-1 counted as 60): 480.1 J/(mol K)
Rotational constants (GHz): 1.658, 0.281, 0.267

### CN(CCCO)C(=O)CCc1ccccc1, C13H19NO2

Frequencies (harmonic, cm-1): 22, 47, 60, 70, 98, 107, 115, 143, 161, 171, 210, 276, 280, 339, 372, 390, 414, 416, 417, 477, 503, 522, 564, 592, 628, 640, 717, 739, 773, 785, 806, 870, 879, 929, 948, 968, 968, 988, 995, 1010, 1018, 1049, 1052, 1067, 1084, 1099, 1111, 1136, 1150, 1171, 1195, 1201, 1212, 1229, 1244, 1255, 1299, 1312, 1328, 1333, 1361, 1366, 1379, 1390, 1395, 1442, 1462, 1474, 1476, 1480, 1486, 1490, 1500, 1515, 1529, 1532, 1534, 1628, 1650, 1695, 3013, 3032, 3038, 3040, 3047, 3057, 3060, 3092, 3105, 3116, 3130, 3159, 3165, 3167, 3180, 3188, 3198, 3206, 3798
Zero-point energy: 190.9 kcal/mol
Entropy at 298.15 K (vibrations below 60 cm^-1 counted as 60): 535.7 J/(mol K)
Rotational constants (GHz): 0.776, 0.419, 0.353

### COOCCCCl, C4H9ClO2

Frequencies (harmonic, cm-1): 23, 42, 91, 173, 212, 255, 332, 365, 450, 574, 687, 779, 830, 892, 963, 1049, 1073, 1082, 1128, 1184, 1188, 1215, 1272, 1318, 1334, 1399, 1409, 1456, 1472, 1475, 1481, 1490, 1524, 3033, 3048, 3057, 3097, 3106, 3110, 3118, 3144, 3165
Zero-point energy: 83.1 kcal/mol
Entropy at 298.15 K (vibrations below 60 cm^-1 counted as 60): 389.3 J/(mol K)
Rotational constants (GHz): 5.013, 0.908, 0.886

### C[C@@]1(/N=C/c2cccnc2)Cc2onnc2[C@H](/C=N/O)C1, C14H15N5O2

Frequencies (harmonic, cm-1): 21, 30, 42, 49, 85, 108, 112, 151, 190, 214, 247, 256, 270, 289, 293, 314, 321, 367, 377, 398, 400, 406, 457, 466, 522, 544, 552, 585, 619, 625, 656, 669, 713, 722, 762, 773, 821, 837, 874, 891, 922, 938, 945, 966, 968, 984, 989, 1000, 1004, 1016, 1034, 1043, 1058, 1111, 1126, 1142, 1152, 1184, 1214, 1221, 1236, 1257, 1260, 1269, 1280, 1297, 1300, 1314, 1347, 1356, 1384, 1398, 1414, 1429, 1436, 1451, 1454, 1476, 1484, 1502, 1512, 1519, 1618, 1640, 1675, 1697, 1700, 3034, 3037, 3046, 3063, 3070, 3093, 3100, 3113, 3121, 3153, 3156, 3178, 3199, 3214, 3844
Zero-point energy: 177.5 kcal/mol
Entropy at 298.15 K (vibrations below 60 cm^-1 counted as 60): 572.6 J/(mol K)
Rotational constants (GHz): 0.428, 0.205, 0.185